Calculated reaction energies (gas phase, 298.15 K, ±0.019 eV)

| reaction | type | reaction enthalpy (eV) | Gibbs energy of reaction (eV) |
| --- | --- | --- | --- |
| BC(C)Cl + hydrogen chloride, Cl -> BCC + chlorine, ClCl | reverse of the chlorination of a saturated carbon | 1.218 | 1.189 |
| BC + ethane, CC -> BCC + methane, C | reverse of the exchange of groups with methane | -0.010 | 0.002 |
| BCCCl + hydrogen chloride, Cl -> BCC + chlorine, ClCl | reverse of the chlorination of a saturated carbon | 1.275 | 1.261 |
| BC + acetonitrile, CC#N -> BCC#N + methane, C | reverse of the exchange of groups with methane | -0.035 | -0.002 |
| BCC(N)=O -> BCC#N + water, O | reverse of the addition of water to the C≡N bond | 0.732 | 0.260 |
| BC(Cl)C#N + hydrogen chloride, Cl -> BCC#N + chlorine, ClCl | reverse of the chlorination of a saturated carbon | 1.008 | 0.960 |
| BCC + hydrogen cyanide, C#N -> BCC#N + methane, C | reverse of the exchange of groups with methane | -0.490 | -0.468 |
| BC + neopentane, CC(C)(C)C -> BCC(C)(C)C + methane, C | reverse of the exchange of groups with methane | -0.009 | 0.008 |
| BCC(C)(C)CCl + hydrogen chloride, Cl -> BCC(C)(C)C + chlorine, ClCl | reverse of the chlorination of a saturated carbon | 1.399 | 1.318 |
| BCC(C)(O)C#N -> BCC(C)=O + hydrogen cyanide, C#N | reverse of the addition of hydrogen cyanide to the carbonyl group | 0.424 | -0.086 |
| BCC(C)=NO + water, O -> BCC(C)=O + hydroxylamine, NO | reverse of the oxime formation | 0.432 | 0.373 |
| BCC(C)(O)OC -> BCC(C)=O + methanol, CO | reverse of the addition of methanol to the carbonyl group | 0.370 | -0.226 |
| BCC + acetaldehyde, CC=O -> BCC(C)=O + methane, C | reverse of the exchange of groups with methane | -0.496 | -0.399 |
| BCC(C)(C)Cl + hydrogen chloride, Cl -> BCC(C)C + chlorine, ClCl | reverse of the chlorination of a saturated carbon | 1.465 | 1.425 |
| BC + isobutane, CC(C)C -> BCC(C)C + methane, C | reverse of the exchange of groups with methane | -0.029 | 0.027 |
| BCC + propane, CCC -> BCC(C)C + methane, C | reverse of the exchange of groups with methane | -0.215 | -0.117 |
| BC(Cl)C(F)(F)F + hydrogen chloride, Cl -> BCC(F)(F)F + chlorine, ClCl | reverse of the chlorination of a saturated carbon | 1.032 | 0.990 |
| BC + CC(F)(F)F -> BCC(F)(F)F + methane, C | reverse of the exchange of groups with methane | -0.034 | 0.017 |
| BCC + fluoroform, FC(F)F -> BCC(F)(F)F + methane, C | reverse of the exchange of groups with methane | -0.498 | -0.412 |
| BC + CC(F)F -> BCC(F)F + methane, C | reverse of the exchange of groups with methane | -0.041 | 0.039 |
| BC(Cl)C(F)F + hydrogen chloride, Cl -> BCC(F)F + chlorine, ClCl | reverse of the chlorination of a saturated carbon | 1.159 | 1.121 |
| BCC(F)(F)Cl + hydrogen chloride, Cl -> BCC(F)F + chlorine, ClCl | reverse of the chlorination of a saturated carbon | 1.315 | 1.277 |
| BCC + FCF -> BCC(F)F + methane, C | reverse of the exchange of groups with methane | -0.472 | -0.382 |
| BCC + formamide, NC=O -> BCC(N)=O + methane, C | reverse of the exchange of groups with methane | -0.433 | -0.342 |
| BC(Cl)C(N)=O + hydrogen chloride, Cl -> BCC(N)=O + chlorine, ClCl | reverse of the chlorination of a saturated carbon | 1.239 | 1.188 |
| BC + acetamide, CC(N)=O -> BCC(N)=O + methane, C | reverse of the exchange of groups with methane | -0.072 | 0.038 |
| BCC(=O)O + ammonia, N -> BCC(N)=O + water, O | reverse of the hydrolysis of the C(=O)-N bond | -0.003 | -0.017 |